Calculated reaction thermochemistry (isolated molecules, 298.15 K, ±0.7 kcal/mol)

reaction: type | ΔH (kcal/mol)
- C1CC2CONC2CS1 + ClCl -> ClC1SCCC2CONC21 + Cl: chlorination of a saturated carbon | -26.7
- C=CN(O)C1CCCN(C(F)(F)F)C1C(CO)[N+](=O)[O-] -> C=CN(O)C1CCCN(C(F)(F)F)C1C(=C)[N+](=O)[O-] + O: loss of water | 10.7
- COC(=O)CCC#N + O -> COC(=O)CCC(N)=O: addition of water to the C≡N bond | -19.0
- C#Cc1cccc(C(=O)NC[N+](=O)[O-])c1 + ClCl -> C#Cc1cccc(C(=O)NC(Cl)[N+](=O)[O-])c1 + Cl: chlorination of a saturated carbon | -23.7
- COCC1CS1 + ClCl -> ClCOCC1CS1 + Cl: chlorination of a saturated carbon | -31.8
- C=CCC1C(=O)OCC1F + O -> CC(O)CC1C(=O)OCC1F: addition of water to the C=C bond | -13.5
- COC(Cc1ccccc1)c1ccccc1 + C -> CCc1ccccc1 + COCc1ccccc1: exchange of groups with methane | 8.4
- C#Cc1cccnc1SC + ClCl -> C#Cc1ccc(Cl)nc1SC + Cl: chlorination of the aromatic ring | -30.8
- O=C(O)c1cnccc1Cc1ncc[nH]1 + C -> Cc1cnccc1Cc1ncc[nH]1 + O=CO: exchange of groups with methane | 9.8
- COC1CC(O)CCC1=O -> COC1CC=CCC1=O + O: loss of water | 11.6
- C#CC(C)(C)CC(=O)OC + O -> C#CC(C)(C)CC(=O)O + CO: hydrolysis of the C(=O)-O bond | 4.9
- CC(C)c1cc(Br)cc([N+](=O)[O-])c1 + ClCl -> CC(C)c1cc(Br)cc([N+](=O)[O-])c1Cl + Cl: chlorination of the aromatic ring | -20.5